Geometry and vibrations of C#C[C@H](C)Oc1ccc(Br)c(C#CC(=O)OC2(F)CC2)c1C, C17H14BrFO3, calculated (isolated molecules, Å, at the energy minimum)

Frequencies (harmonic, cm-1): 10, 20, 21, 37, 47, 71, 92, 96, 100, 111, 123, 144, 161, 181, 196, 212, 235, 244, 261, 279, 309, 321, 340, 350, 394, 402, 424, 472, 511, 521, 526, 543, 549, 588, 627, 638, 645, 654, 682, 724, 741, 750, 757, 780, 819, 829, 850, 878, 914, 936, 948, 966, 983, 998, 1048, 1059, 1067, 1074, 1102, 1113, 1136, 1161, 1169, 1185, 1202, 1220, 1266, 1288, 1314, 1327, 1363, 1370, 1378, 1416, 1421, 1452, 1453, 1490, 1490, 1494, 1499, 1504, 1525, 1616, 1630, 1792, 2174, 2289, 3030, 3049, 3059, 3111, 3148, 3151, 3157, 3162, 3165, 3211, 3226, 3258, 3268, 3459
Zero-point energy: 7.226 eV
Entropy at 298.15 K (vibrations below 60 cm^-1 counted as 60): 664.9 J/(mol K)
Rotational constants (GHz): 0.420, 0.094, 0.080

36
C#C[C@H](C)Oc1ccc(Br)c(C#CC(=O)OC2(F)CC2)c1C C17H14BrFO3
C -5.39 2.27 -1.49
C -4.64 1.58 -2.14
C -3.75 0.73 -2.94
C -4.52 -0.34 -3.68
O -2.80 0.05 -2.12
C -1.79 0.77 -1.55
C -1.65 2.15 -1.67
C -0.57 2.79 -1.07
C 0.35 2.05 -0.35
Br 1.79 2.94 0.47
C 0.21 0.66 -0.21
C 1.16 -0.09 0.53
C 1.98 -0.73 1.15
C 2.92 -1.54 1.89
O 2.79 -2.72 2.10
O 3.96 -0.78 2.31
C 4.94 -1.46 3.03
F 5.72 -2.20 2.21
C 4.67 -1.97 4.39
C 5.57 -0.75 4.15
C -0.88 0.00 -0.82
C -1.08 -1.48 -0.72
H -6.04 2.87 -0.91
H -3.21 1.36 -3.66
H -5.04 -0.98 -2.96
H -3.84 -0.95 -4.26
H -5.25 0.12 -4.34
H -2.37 2.74 -2.21
H -0.46 3.85 -1.15
H 3.68 -1.80 4.80
H 5.14 -2.89 4.66
H 5.18 0.22 4.40
H 6.63 -0.89 4.28
H -0.31 -1.94 -0.11
H -2.06 -1.69 -0.29
H -1.06 -1.93 -1.71